## Conformers (computed, gas phase, atoms numbered as in the SMILES, hydrogens last, ±0.1 kcal/mol)

### O=C(Oc1cccc2ncccc12)[C@@H]1CSC[C@@H]2SCC[C@H]21

conformer: shape, relative energy (kcal/mol)
- 1: O1-C2-O3-C4 -2°; C2-O3-C4-C5 65°; O1-C2-C14-C15 -121°; C2 on C14 equatorial; S19 on C18 equatorial; C21 on C22 equatorial, 0.00
- 2: O1-C2-O3-C4 2°; C2-O3-C4-C5 52°; O1-C2-C14-C15 42°; C2 on C14 equatorial; S19 on C18 equatorial; C21 on C22 equatorial, 0.24
- 3: O1-C2-O3-C4 -3°; C2-O3-C4-C5 -103°; O1-C2-C14-C15 -121°; C2 on C14 equatorial; S19 on C18 equatorial; C21 on C22 equatorial, 0.28
- 4: O1-C2-O3-C4 0°; C2-O3-C4-C5 -56°; O1-C2-C14-C15 -112°; C2 on C14 equatorial; S19 on C18 equatorial; C21 on C22 equatorial, 0.45
- 5: O1-C2-O3-C4 7°; C2-O3-C4-C5 107°; O1-C2-C14-C15 -94°; C2 on C14 equatorial; S19 on C18 equatorial; C21 on C22 equatorial, 0.83

### O=C(Oc1cccc2ncccc12)[C@@H]1CSC[C@H]2SCC[C@@H]21

- 1: O1-C2-O3-C4 2°; C2-O3-C4-C5 102°; O1-C2-C14-C15 130°; C2 on C14 axial; S19 on C18 equatorial; C21 on C22 equatorial, 0.00
- 2: O1-C2-O3-C4 -1°; C2-O3-C4-C5 -105°; O1-C2-C14-C15 -52°; C2 on C14 axial; S19 on C18 equatorial; C21 on C22 equatorial, 1.29
- 3: O1-C2-O3-C4 1°; C2-O3-C4-C5 90°; O1-C2-C14-C15 -55°; C2 on C14 axial; S19 on C18 equatorial; C21 on C22 equatorial, 2.39
- 4: O1-C2-O3-C4 1°; C2-O3-C4-C5 -44°; O1-C2-C14-C15 -32°; C2 on C14 axial; S19 on C18 equatorial; C21 on C22 equatorial, 2.60
- 5: O1-C2-O3-C4 -2°; C2-O3-C4-C5 55°; O1-C2-C14-C15 -128°, 5.21

### O=CC/C=C/c1ccccc1

- 1: O1-C2-C3-C4 119°; C2-C3-C4-C5 108°; C4-C5-C6-C7 -166°, 0.00
- 2: O1-C2-C3-C4 5°; C2-C3-C4-C5 128°; C4-C5-C6-C7 -166°, 0.01
- 3: O1-C2-C3-C4 -132°; C2-C3-C4-C5 117°; C4-C5-C6-C7 166°, 0.44
- 4: O1-C2-C3-C4 -120°; C2-C3-C4-C5 24°; C4-C5-C6-C7 162°, 0.96